Isomers of C6H9NO3, computed (gas phase, 298.15 K, from a machine-learned potential, ±0.8 kJ/mol)

isomer: enthalpy above the lowest of these (kJ/mol)
- C#CC[C@@H](O)[C@@H](O)C(N)=O: 0
- C#CC[C@@H](O)[C@H](O)C(N)=O: 1